Bond dissociation enthalpies (calculated, isolated molecules, 298.15 K, ±2 kJ/mol)

**O=C(O)CCC1CC1**

| bond | radicals formed | bond dissociation enthalpy (kJ/mol) |
| --- | --- | --- |
| C-O | O=[C]CCC1CC1 + [OH] (hydroxyl radical) | 458 |
| O-H | [O]C(=O)CCC1CC1 + [H] (hydrogen atom) | 458 |
| C-H | O=C(O)CCC1[CH]C1 + [H] (hydrogen atom) | 455 |
| C-H | O=C(O)CC[C]1CC1 + [H] (hydrogen atom) | 445 |
| C-C | [CH2]CC(=O)O + [CH]1CC1 | 413 |
| C-H | O=C(O)C[CH]C1CC1 + [H] (hydrogen atom) | 411 |
| C-H | O=C(O)[CH]CC1CC1 + [H] (hydrogen atom) | 394 |
| C-C | O=[C]O + [CH2]CC1CC1 | 391 |
| C-C | [CH2]C(=O)O + [CH2]C1CC1 | 350 |

**CC(C)(C#N)CC(N)=O**

| bond | radicals formed | bond dissociation enthalpy (kJ/mol) |
| --- | --- | --- |
| C-C | C[C](C)CC(N)=O + [C]#N | 494 |
| N-H | CC(C)(C#N)CC([NH])=O + [H] (hydrogen atom) | 478 |
| C-H | [CH2]C(C)(C#N)CC(N)=O + [H] (hydrogen atom) | 434 |
| C-N | CC(C)(C#N)C[C]=O + [NH2] (amino radical) | 420 |
| C-H | CC(C)(C#N)[CH]C(N)=O + [H] (hydrogen atom) | 407 |
| C-C | [CH2]C(C)(C)C#N + N[C]=O | 372 |
| C-C | [CH3] (methyl radical) + C[C](C#N)CC(N)=O | 337 |
| C-C | C[C](C)C#N + [CH2]C(N)=O | 319 |

**C=CC1CCN(S)CC1**

| bond | radicals formed | bond dissociation enthalpy (kJ/mol) |
| --- | --- | --- |
| C-H | [CH]=CC1CCN(S)CC1 + [H] (hydrogen atom) | 465 |
| C-H | C=[C]C1CCN(S)CC1 + [H] (hydrogen atom) | 452 |
| C-H | C=CC1[CH]CN(S)CC1 + [H] (hydrogen atom) | 421 |
| C-C | [CH]=C (vinyl radical) + SN1CC[CH]CC1 | 419 |
| C-H | C=CC1C[CH]N(S)CC1 + [H] (hydrogen atom) | 394 |
| C-H | C=C[C]1CCN(S)CC1 + [H] (hydrogen atom) | 352 |
| S-H | C=CC1CCN([S])CC1 + [H] (hydrogen atom) | 295 |
| N-S | C=CC1CC[N]CC1 + [SH] (sulfanyl radical) | 265 |

**CCC1CC1CO**

| bond | radicals formed | bond dissociation enthalpy (kJ/mol) |
| --- | --- | --- |
| C-H | CCC1[CH]C1CO + [H] (hydrogen atom) | 456 |
| C-H | CCC1C[C]1CO + [H] (hydrogen atom) | 450 |
| C-H | CC[C]1CC1CO + [H] (hydrogen atom) | 444 |
| O-H | CCC1CC1C[O] + [H] (hydrogen atom) | 440 |
| C-H | [CH2]CC1CC1CO + [H] (hydrogen atom) | 425 |
| C-C | [CH2]C (ethyl radical) + OCC1[CH]C1 | 411 |
| C-H | C[CH]C1CC1CO + [H] (hydrogen atom) | 406 |
| C-C | CCC1[CH]C1 + [CH2]O | 404 |
| C-H | CCC1CC1[CH]O + [H] (hydrogen atom) | 396 |
| C-O | [CH2]C1CC1CC + [OH] (hydroxyl radical) | 384 |
| C-C | [CH3] (methyl radical) + [CH2]C1CC1CO | 364 |